**Conformers, computed (isolated molecules, atoms numbered as in the SMILES, hydrogens last, from a machine-learned potential, ±0.004 eV)**

NC(=O)/C=C\CS

| conformer | shape | ΔE (eV) |
| --- | --- | --- |
| 1 | H8-N1-C2-O3 -173°; N1-C2-C4-C5 -167°; C4-C5-C6-S7 -93°; C5-C6-S7-H14 71° | 0.000 |
| 2 | H8-N1-C2-O3 -173°; N1-C2-C4-C5 -177°; C4-C5-C6-S7 118°; C5-C6-S7-H14 66° | 0.067 |
| 3 | H8-N1-C2-O3 9°; N1-C2-C4-C5 -38°; C4-C5-C6-S7 92°; C5-C6-S7-H14 45° | 0.072 |
| 4 | H8-N1-C2-O3 -165°; N1-C2-C4-C5 36°; C4-C5-C6-S7 -94°; C5-C6-S7-H14 -180° | 0.078 |
| 5 | H8-N1-C2-O3 160°; N1-C2-C4-C5 -49°; C4-C5-C6-S7 -121°; C5-C6-S7-H14 59° | 0.138 |

O=C(O)/C=C\CS

| conformer | shape | ΔE (eV) |
| --- | --- | --- |
| 1 | O1-C2-O3-H8 0°; O1-C2-C4-C5 12°; C4-C5-C6-S7 -95°; C5-C6-S7-H13 70° | 0.000 |
| 2 | O1-C2-O3-H8 0°; O1-C2-C4-C5 1°; C4-C5-C6-S7 115°; C5-C6-S7-H13 67° | 0.053 |
| 3 | O1-C2-O3-H8 1°; O1-C2-C4-C5 -167°; C4-C5-C6-S7 -103°; C5-C6-S7-H13 65° | 0.069 |
| 4 | O1-C2-O3-H8 0°; O1-C2-C4-C5 6°; C4-C5-C6-S7 121°; C5-C6-S7-H13 165° | 0.088 |

O=C(O)C/C=C/CS

| conformer | shape | ΔE (eV) |
| --- | --- | --- |
| 1 | O1-C2-O3-H9 0°; O1-C2-C4-C5 -9°; C2-C4-C5-C6 -123°; C5-C6-C7-S8 -115°; C6-C7-S8-H16 57° | 0.000 |
| 2 | O1-C2-O3-H9 0°; O1-C2-C4-C5 -9°; C2-C4-C5-C6 -128°; C5-C6-C7-S8 118°; C6-C7-S8-H16 -58° | 0.005 |
| 3 | O1-C2-O3-H9 0°; O1-C2-C4-C5 8°; C2-C4-C5-C6 127°; C5-C6-C7-S8 -117°; C6-C7-S8-H16 -67° | 0.049 |
| 4 | O1-C2-O3-H9 0°; O1-C2-C4-C5 -4°; C2-C4-C5-C6 -124°; C5-C6-C7-S8 1°; C6-C7-S8-H16 -63° | 0.050 |